Bonds broken and formed, calculated (gas phase, 298.15 K, bond dissociation enthalpies in kJ/mol, ±2 kJ/mol)

CCNC(=O)C(N)N(C)C + hydrogen chloride (Cl) -> CCNC(=O)C(N)Cl + dimethylamine (CNC); broken C-N in CCNC(=O)C(N)N(C)C 299.5, Cl-H in hydrogen chloride (Cl) 431.1; formed C-Cl in CCNC(=O)C(N)Cl 308.5, N-H in dimethylamine (CNC) 392.6; ΔH 730.6 - 701.1 = 29.5 kJ/mol

C=CCCC(N)Oc1ccccc1 + chloromethane (CCl) -> CCCC(N)Oc1ccccc1 + vinyl chloride (C=CCl); broken C-C in C=CCCC(N)Oc1ccccc1 418.9, C-Cl in chloromethane (CCl) 349.7; formed C-C in CCCC(N)Oc1ccccc1 373.5, C-Cl in vinyl chloride (C=CCl) 396.0; ΔH 768.6 - 769.5 = -0.9 kJ/mol

CC(=O)OCC=NCC(N)=O + hydrogen peroxide (OO) -> NC(=O)CN=CCO + peracetic acid (CC(=O)OO); broken C-O in CC(=O)OCC=NCC(N)=O 323.4, O-O in hydrogen peroxide (OO) 209.5; formed C-O in NC(=O)CN=CCO 350.5, O-O in peracetic acid (CC(=O)OO) 191.6; ΔH 532.9 - 542.1 = -9.2 kJ/mol

C#CCc1cccc([Si](C)(C)C)c1 + chloromethane (CCl) -> methane (C) + C#CCc1cccc([Si](C)(C)C)c1Cl; broken H-C in C#CCc1cccc([Si](C)(C)C)c1 461.5, C-Cl in chloromethane (CCl) 349.7; formed H-C in methane (C) 438.0, C-Cl in C#CCc1cccc([Si](C)(C)C)c1Cl 402.1; ΔH 811.2 - 840.1 = -28.9 kJ/mol